**Isomers, calculated (isolated molecules, 298.15 K)**

C6H6O2S (±0.4 kcal/mol)

isomer	enthalpy above the lowest of these (kcal/mol)
C#C[C@H]1COC(=O)[C@@H]1S	0.0
c1csc([C@H]2COO2)c1	51.5
C#CC(=C=O)C[S@](C)=O	39.7
C#C[C@H]1C=C1S(C)(=O)=O	73.1
C#CC1=CCCS1(=O)=O	22.1

C10H8F3NOS (±0.7 kcal/mol)

isomer	enthalpy above the lowest of these (kcal/mol)
N#C[C@](O)(CS)c1ccc(C(F)(F)F)cc1	2.3
FC(F)(F)OCNc1cccc2cscc12	0.0
N#Cc1ccc(CSCOC(F)(F)F)cc1	3.2

C10H10N6O3 (±0.8 kcal/mol)

isomer	enthalpy above the lowest of these (kcal/mol)
C=C(/N=C(/OC)c1oncc1C(C)=O)c1nnn[nH]1	3.2
CC(=O)Nc1ccc(/N=N/c2nnon2)cc1CO	0.0

C5H9NO2S (±0.19 kcal/mol)

isomer	enthalpy above the lowest of these (kcal/mol)
NC(=O)[C@H]1CO[C@H](S)C1	0.5
NC(=O)[C@H]1CO[C@@H](S)C1	0.0

C7H14S (±0.18 kcal/mol)

isomer	enthalpy above the lowest of these (kcal/mol)
CC(C)(C)/C=C/CS	0.0
CC(C)(C)/C=C\CS	4.1

C11H18N4O3S2 (±0.9 kcal/mol)

isomer	enthalpy above the lowest of these (kcal/mol)
CCO[C@H]1C[C@H](OC(=O)c2csnn2)C[C@@H](SCN)N1	0.0
CO/C(=C\Nc1cnsn1)O[C@H]1SCCCN1CCO	18.3

C4H4N2O2 (±0.4 kcal/mol)

isomer	enthalpy above the lowest of these (kcal/mol)
N#C/C(CC=O)=N/O	69.3
CC(=O)c1conn1	57.0
O=C(O)c1c[nH]cn1	0.0
N#CC(=O)CC(N)=O	18.7

C14H11ClS (±0.3 kcal/mol)

isomer	enthalpy above the lowest of these (kcal/mol)
C=C(/C=C\c1ccc(Cl)cc1)c1cccs1	2.5
C=C(/C=C/c1ccc(Cl)cc1)c1cccs1	0.0